Tautomeric equilibria (calculated, gas phase, 298.15 K, from a machine-learned potential, ±0.02 eV):

tautomer A: tautomer B | ΔH (A to B) (eV) | ΔG (A to B) (eV)
OCC=C(O)c1cccc(CO)c1: O=C(CCO)c1cccc(CO)c1 | -0.484 | -0.480
C#CC1=C(O)CCC(C2CC2)C1: C#CC1CC(C2CC2)CCC1=O | -0.013 | -0.021
C#CC1CC(C2CC2)CC=C1O: C#CC1CC(C2CC2)CCC1=O | -0.364 | -0.371
N=C(O)C1=CCCC1: NC(=O)C1=CCCC1 | -0.433 | -0.450